Computed positions (Å) and forces (eV/Å, ±0.009), one bond to hydrogen stretched or pressed. Atoms in the order of the SMILES, hydrogens last

molecule	bond	relaxed length (Å)	length (Å)	force on H, away from its neighbour (eV/Å)	energy above the relaxed shape (eV)
C=CC[C@H](C=C)OC/C=C/[S@@](C)=O	C8–H24	1.098	0.966	6.096	0.353
O=C[C@H](/C=C/C1CC1)C(F)(F)F	C8–H20	1.080	0.950	6.734	0.385
C[Si](C)(C)NC(=S)NC1CCC1	C1–H13	1.092	0.960	6.372	0.369
CCC(Cc1ccc(Cl)cc1)(OC)OC	C2–H20	1.089	1.197	-2.615	0.157

C=CC[C@H](C=C)OC/C=C/[S@@](C)=O

{"atoms": ["C", "C", "C", "C", "C", "C", "O", "C", "C", "C", "S", "C", "O", "H", "H", "H", "H", "H", "H", "H", "H", "H", "H", "H", "H", "H", "H", "H", "H"],
 "positions": [[1.825, 4.195, 1.091], [0.791, 3.563, 0.538], [0.438, 2.136, 0.818], [0.517, 1.253, -0.422], [-0.463, 1.671, -1.478], [-0.118, 2.095, -2.692], [0.243, -0.068, 0.028], [0.521, -1.051, -0.943], [0.232, -2.405, -0.396], [-0.202, -2.635, 0.838], [-0.448, -4.309, 1.363], [-2.214, -4.151, 1.662], [-0.291, -5.175, 0.171], [2.478, 3.695, 1.795], [2.042, 5.228, 0.859], [0.16, 4.095, -0.164], [-0.581, 2.066, 1.209], [1.109, 1.722, 1.571], [1.533, 1.296, -0.833], [-1.508, 1.611, -1.191], [-0.859, 2.401, -3.416], [0.921, 2.152, -2.988], [-0.077, -0.888, -1.847], [1.448, -1.002, -1.21], [0.384, -3.253, -1.056], [-0.361, -1.858, 1.574], [-2.568, -5.121, 2.002], [-2.695, -3.872, 0.727], [-2.382, -3.399, 2.43]],
 "forces": [[-0.021, 0.003, -0.022], [0.025, 0.007, 0.024], [-0.033, 0.013, -0.027], [0.005, -0.021, 0.02], [0.013, -0.004, -0.009], [-0.02, -0.004, 0.008], [-0.101, 0.104, 0.135], [-5.538, -0.368, 1.47], [-0.109, -0.03, 0.024], [0.006, -0.005, -0.009], [0.023, -0.017, -0.005], [-0.02, -0.004, -0.01], [-0.004, 0.005, 0.006], [0.007, -0.005, 0.006], [0.004, -0.007, 0.004], [-0.004, 0.001, -0.007], [0.016, -0.002, -0.002], [0.009, -0.003, 0.013], [0.012, 0.019, -0.015], [-0.005, 0.005, 0.001], [0.004, -0.001, -0.001], [0.007, 0.003, 0.001], [-0.144, -0.024, 0.011], [5.862, 0.335, -1.638], [0.003, -0.008, 0.012], [-0.006, 0.002, -0.005], [0.002, -0.008, 0.001], [0.008, -0.003, 0.001], [-0.001, 0.016, 0.009]]}

O=C[C@H](/C=C/C1CC1)C(F)(F)F

{"atoms": ["O", "C", "C", "C", "C", "C", "C", "C", "C", "F", "F", "F", "H", "H", "H", "H", "H", "H", "H", "H", "H"],
 "positions": [[-1.068, -1.634, -3.206], [-1.134, -0.593, -2.606], [0.042, -0.017, -1.829], [-0.249, -0.093, -0.358], [0.43, -0.89, 0.469], [0.205, -1.002, 1.925], [-0.536, 0.051, 2.692], [0.951, -0.075, 2.856], [0.296, 1.411, -2.264], [1.368, 1.929, -1.664], [-0.747, 2.205, -1.977], [0.495, 1.487, -3.583], [-2.072, -0.015, -2.556], [0.926, -0.599, -2.083], [-1.065, 0.516, 0.011], [1.227, -1.503, 0.061], [0.1, -2.017, 2.284], [-1.167, -0.275, 3.505], [-0.903, 0.912, 2.154], [1.489, 0.594, 2.45], [1.336, -0.485, 3.777]],
 "forces": [[-0.005, 0.042, 0.027], [-0.014, -0.025, -0.035], [0.014, 0.002, -0.006], [0.001, -0.011, 0.033], [-0.007, 0.034, -0.028], [-0.049, -0.048, 0.067], [-0.055, -0.064, 0.038], [-3.659, -4.604, 2.833], [-0.011, 0.018, 0.024], [-0.005, -0.01, -0.005], [0.003, -0.001, -0.002], [0.006, -0.003, -0.016], [0.015, -0.016, 0.004], [0.002, -0.007, -0.003], [0.007, -0.003, -0.007], [0.013, -0.009, -0.006], [-0.014, 0.011, -0.009], [0.013, -0.001, -0.03], [0.015, 0.006, 0.004], [3.8, 4.748, -2.892], [-0.069, -0.057, 0.008]]}

C[Si](C)(C)NC(=S)NC1CCC1

{"atoms": ["C", "Si", "C", "C", "N", "C", "S", "N", "C", "C", "C", "C", "H", "H", "H", "H", "H", "H", "H", "H", "H", "H", "H", "H", "H", "H", "H", "H", "H", "H"],
 "positions": [[2.019, -2.127, -2.122], [1.21, -1.901, -0.467], [-0.256, -3.051, -0.322], [2.379, -2.201, 0.942], [0.424, -0.322, -0.332], [1.028, 0.89, -0.382], [2.679, 1.066, -0.584], [0.227, 1.971, -0.257], [-1.191, 1.947, -0.014], [-1.864, 3.313, 0.184], [-2.781, 2.652, 1.237], [-1.735, 1.524, 1.376], [2.287, -3.042, -2.231], [1.328, -1.881, -2.931], [2.897, -1.492, -2.218], [-0.767, -2.938, 0.635], [0.073, -4.09, -0.394], [-0.981, -2.883, -1.12], [2.709, -3.242, 0.938], [3.252, -1.557, 0.869], [1.89, -2.007, 1.898], [-0.573, -0.31, -0.173], [0.711, 2.851, -0.243], [-1.699, 1.391, -0.808], [-2.317, 3.785, -0.684], [-1.171, 4.009, 0.656], [-3.704, 2.29, 0.788], [-3.02, 3.227, 2.127], [-2.091, 0.504, 1.503], [-0.998, 1.751, 2.144]],
 "forces": [[-1.705, 5.778, 0.641], [-0.035, 0.112, -0.039], [0.008, -0.003, -0.015], [0.016, -0.005, 0.023], [-0.001, -0.013, 0.005], [-0.003, -0.01, 0.007], [0.004, 0.01, 0.003], [-0.018, -0.005, 0.012], [0.038, 0.003, -0.009], [-0.002, 0.014, -0.029], [-0.042, -0.01, 0.014], [-0.003, 0.018, -0.024], [1.777, -6.078, -0.71], [-0.006, 0.097, 0.058], [-0.049, 0.108, 0.015], [-0.001, 0.004, 0.004], [-0.006, -0.001, 0.003], [0.007, 0.002, 0.01], [0.001, -0.002, -0.004], [0.0, 0.002, -0.001], [0.0, -0.008, -0.002], [-0.005, 0.002, 0.0], [-0.002, 0.004, -0.003], [-0.005, -0.003, 0.005], [0.006, -0.001, 0.007], [0.003, -0.007, 0.009], [0.023, 0.002, 0.013], [-0.002, 0.0, -0.007], [-0.004, -0.015, 0.005], [0.007, 0.003, 0.013]]}

CCC(Cc1ccc(Cl)cc1)(OC)OC

{"atoms": ["C", "C", "C", "C", "C", "C", "C", "C", "Cl", "C", "C", "O", "C", "O", "C", "H", "H", "H", "H", "H", "H", "H", "H", "H", "H", "H", "H", "H", "H", "H", "H", "H"],
 "positions": [[-0.741, -0.715, 2.38], [-1.19, -0.785, 0.929], [-0.069, -1.157, -0.033], [1.098, -0.166, -0.01], [0.73, 1.286, -0.151], [1.189, 2.211, 0.788], [0.892, 3.564, 0.683], [0.115, 4.001, -0.378], [-0.269, 5.684, -0.524], [-0.363, 3.106, -1.327], [-0.052, 1.757, -1.209], [0.545, -2.387, 0.295], [-0.329, -3.502, 0.357], [-0.698, -1.239, -1.297], [0.142, -1.607, -2.377], [-0.047, 0.109, 2.542], [-0.246, -1.636, 2.684], [-1.595, -0.554, 3.036], [-1.594, 0.174, 0.605], [-2.07, -1.585, 0.791], [1.622, -0.317, 0.933], [1.799, -0.461, -0.792], [1.795, 1.868, 1.617], [1.254, 4.272, 1.415], [-0.971, 3.465, -2.144], [-0.442, 1.062, -1.938], [-0.979, -3.545, -0.518], [0.305, -4.384, 0.383], [-0.943, -3.48, 1.258], [0.796, -2.436, -2.109], [0.753, -0.767, -2.718], [-0.517, -1.912, -3.186]],
 "forces": [[-0.057, -0.067, -0.008], [-1.685, -1.534, -0.241], [-0.116, -0.106, -0.012], [0.006, 0.013, 0.023], [-0.011, 0.039, 0.013], [0.002, -0.047, -0.02], [0.006, 0.03, 0.028], [-0.017, -0.012, -0.025], [0.001, 0.008, 0.003], [-0.007, 0.016, -0.007], [0.014, -0.009, 0.002], [-0.002, -0.02, 0.008], [0.016, 0.009, -0.018], [0.018, 0.004, -0.02], [-0.024, 0.014, -0.014], [0.003, 0.001, -0.024], [0.004, 0.001, 0.002], [-0.015, 0.005, 0.002], [-0.075, -0.075, -0.002], [1.909, 1.766, 0.279], [0.0, 0.005, -0.002], [-0.009, -0.007, 0.0], [0.003, 0.0, 0.002], [-0.006, -0.017, -0.013], [0.01, -0.007, 0.01], [-0.002, 0.011, 0.002], [0.008, 0.0, 0.017], [0.01, -0.003, -0.003], [-0.001, -0.007, 0.004], [0.008, -0.012, 0.005], [0.003, -0.006, -0.002], [0.006, 0.006, 0.009]]}